Geometry and vibrations of COC(=O)[C@@H]1C=C1c1ccc(F)cc1, C11H9FO2 (computed, isolated molecules, Å, at the energy minimum)

Harmonic vibrations (cm^-1): 30, 38, 46, 109, 129, 154, 185, 218, 274, 327, 354, 395, 420, 426, 449, 520, 540, 630, 650, 686, 731, 738, 800, 830, 837, 856, 909, 931, 963, 979, 993, 1033, 1033, 1056, 1110, 1151, 1173, 1186, 1215, 1233, 1235, 1268, 1316, 1321, 1386, 1441, 1478, 1496, 1509, 1545, 1635, 1654, 1790, 1839, 3064, 3127, 3145, 3178, 3193, 3197, 3219, 3220, 3307
Zero-point energy: 454.0 kJ/mol
Entropy at 298.15 K (vibrations below 60 cm^-1 counted as 60): 471.4 J/(mol K)
Rotational constants (GHz): 1.626, 0.313, 0.280

23
C11H9FO2
C -0.889 0.643 0.632
H 1.606 0.836 -3.245
C 0.499 0.733 -1.391
H 1.501 -2.996 3.432
H -2.472 0.561 2.293
H 2.292 -2.904 1.852
C -0.756 0.839 -0.790
C -0.480 1.205 -3.508
H -2.846 1.214 -1.113
H 1.360 0.503 -0.778
C -1.874 1.133 -1.578
H 0.567 1.082 2.297
C 2.164 -2.403 2.808
O 1.624 -1.092 2.615
F -0.348 1.384 -4.830
C -1.557 0.551 1.734
H 3.121 -2.256 3.295
O -0.171 -2.066 1.675
C -0.073 0.326 1.856
C -1.741 1.319 -2.945
C 0.646 0.915 -2.760
C 0.416 -1.072 2.023
H -2.589 1.546 -3.573